## Reaction energies (computed, gas phase, 298.15 K, ±0.6 kcal/mol)

| reaction | reaction enthalpy (kcal/mol) | Gibbs energy of reaction (kcal/mol) | log10 K |
| --- | --- | --- | --- |
| O=C(Br)C1CO1 + hydrogen chloride (Cl) -> O=C(Cl)C1CO1 + hydrogen bromide (Br) | 1.6 | 1.3 | -0.9 |
| N#Cc1cnco1 + chlorine (ClCl) -> N#Cc1cnc(Cl)o1 + hydrogen chloride (Cl) | -24.8 | -24.3 | 17.8 |
| OC(CS)C(O)C1CC1 + hydrogen ([H][H]) -> CCCC(O)C(O)CS | -35.0 | -27.8 | 20.3 |